Geometry and vibrations, computed (gas phase, Å, at the energy minimum)

**O=S(=O)(Nc1ccccn1)c1cccc2scnc12, C12H9N3O2S2**

28
O=S(=O)(Nc1ccccn1)c1cccc2scnc12 C12H9N3O2S2
O 3.04 1.40 -0.63
S 1.68 1.19 -0.99
O 1.17 1.58 -2.26
N 0.80 1.93 0.18
C -0.61 1.83 0.24
C -1.42 2.05 -0.88
C -2.79 1.95 -0.70
C -3.31 1.68 0.56
C -2.41 1.50 1.60
N -1.08 1.57 1.46
C 1.32 -0.53 -0.79
C 0.92 -1.28 -1.88
C 0.67 -2.66 -1.74
C 0.80 -3.29 -0.51
C 1.19 -2.51 0.58
S 1.43 -2.99 2.23
C 1.83 -1.35 2.61
N 1.81 -0.50 1.63
C 1.45 -1.14 0.46
H 1.21 1.72 1.09
H -0.98 2.28 -1.83
H -3.45 2.11 -1.54
H -4.37 1.60 0.74
H -2.76 1.30 2.61
H 0.80 -0.80 -2.84
H 0.36 -3.23 -2.60
H 0.61 -4.34 -0.41
H 2.08 -1.08 3.62

Harmonic vibrations (cm^-1): 20, 25, 42, 98, 131, 154, 181, 204, 229, 279, 292, 304, 345, 363, 394, 416, 486, 507, 519, 547, 556, 574, 593, 607, 630, 648, 697, 730, 758, 762, 794, 797, 809, 850, 853, 861, 895, 903, 935, 944, 984, 994, 1009, 1014, 1071, 1075, 1119, 1133, 1168, 1180, 1207, 1225, 1252, 1265, 1296, 1313, 1321, 1351, 1397, 1434, 1448, 1483, 1489, 1506, 1518, 1599, 1627, 1631, 1644, 3179, 3195, 3196, 3209, 3216, 3218, 3226, 3242, 3492
Zero-point energy: 125.3 kcal/mol
Entropy at 298.15 K (vibrations below 60 cm^-1 counted as 60): 514.0 J/(mol K)
Rotational constants (GHz): 0.457, 0.280, 0.239

**Brc1ccccc1/C=N/[C@@H]1CCC[C@@H]2O[C@@H]21, C13H14BrNO**

30
Brc1ccccc1/C=N/[C@@H]1CCC[C@@H]2O[C@@H]21 C13H14BrNO
Br 1.40 4.00 -1.33
C -0.21 3.17 -1.91
C -0.97 3.86 -2.84
C -2.15 3.30 -3.31
C -2.57 2.06 -2.84
C -1.80 1.38 -1.90
C -0.60 1.92 -1.42
C 0.18 1.17 -0.42
N -0.18 0.02 -0.04
C 0.66 -0.65 0.94
C 1.27 -1.91 0.34
C 2.05 -2.68 1.40
C 1.13 -3.20 2.51
C 0.08 -2.20 2.92
O -1.05 -2.09 2.04
C -0.17 -0.97 2.16
H -0.64 4.82 -3.20
H -2.75 3.84 -4.03
H -3.49 1.62 -3.20
H -2.10 0.42 -1.52
H 1.09 1.65 -0.04
H 1.48 0.02 1.27
H 0.47 -2.52 -0.08
H 1.93 -1.62 -0.48
H 2.59 -3.50 0.95
H 2.80 -2.01 1.84
H 1.72 -3.47 3.38
H 0.62 -4.10 2.17
H -0.21 -2.21 3.97
H -0.60 -0.12 2.66

Harmonic vibrations (cm^-1): 16, 43, 50, 87, 99, 149, 165, 207, 255, 284, 288, 316, 379, 396, 426, 451, 464, 516, 537, 615, 650, 662, 706, 726, 770, 786, 802, 862, 880, 890, 893, 926, 964, 975, 988, 995, 1012, 1043, 1059, 1065, 1076, 1093, 1106, 1140, 1151, 1176, 1180, 1198, 1236, 1238, 1286, 1293, 1303, 1310, 1330, 1352, 1379, 1385, 1388, 1397, 1420, 1472, 1474, 1488, 1494, 1504, 1506, 1609, 1639, 1688, 2943, 3026, 3042, 3054, 3057, 3083, 3092, 3107, 3123, 3136, 3189, 3201, 3210, 3216
Zero-point energy: 153.2 kcal/mol
Entropy at 298.15 K (vibrations below 60 cm^-1 counted as 60): 506.0 J/(mol K)
Rotational constants (GHz): 0.758, 0.181, 0.156

**CC(=O)O[C@@H](Br)CO, C4H7BrO3**

15
CC(=O)O[C@@H](Br)CO C4H7BrO3
C -0.95 0.47 2.32
C -0.68 0.91 0.92
O -1.09 1.89 0.38
O 0.14 0.00 0.29
C 0.53 0.32 -1.02
Br 2.06 1.52 -1.00
C 0.92 -0.96 -1.71
O -0.20 -1.83 -1.81
H -1.36 -0.54 2.33
H -1.65 1.16 2.78
H -0.02 0.46 2.88
H -0.26 0.86 -1.53
H 1.24 -0.74 -2.72
H 1.75 -1.42 -1.17
H -0.43 -2.10 -0.92

Harmonic vibrations (cm^-1): 55, 65, 95, 134, 163, 205, 305, 311, 366, 434, 463, 598, 651, 748, 855, 953, 1019, 1072, 1073, 1086, 1129, 1215, 1244, 1262, 1366, 1395, 1414, 1424, 1480, 1487, 1502, 1831, 3051, 3067, 3139, 3142, 3158, 3186, 3839
Zero-point energy: 71.5 kcal/mol
Entropy at 298.15 K (vibrations below 60 cm^-1 counted as 60): 413.1 J/(mol K)
Rotational constants (GHz): 1.530, 1.046, 0.695

**N#CC/C=N\CC#N, C5H5N3**

13
N#CC/C=N\CC#N C5H5N3
N 2.91 2.14 -0.58
C 1.94 1.53 -0.55
C 0.72 0.72 -0.49
C 0.93 -0.52 0.37
N 0.04 -1.20 0.96
C -1.36 -0.78 0.86
C -1.85 -0.77 -0.52
N -2.18 -0.75 -1.63
H -0.10 1.33 -0.11
H 0.44 0.41 -1.50
H 1.96 -0.86 0.47
H -1.50 0.22 1.28
H -1.96 -1.47 1.44

Harmonic vibrations (cm^-1): 48, 72, 149, 159, 254, 344, 350, 410, 509, 528, 657, 780, 922, 970, 978, 1004, 1015, 1072, 1240, 1254, 1315, 1360, 1414, 1448, 1495, 1714, 2295, 2306, 3046, 3055, 3103, 3127, 3141
Zero-point energy: 59.4 kcal/mol
Entropy at 298.15 K (vibrations below 60 cm^-1 counted as 60): 376.1 J/(mol K)
Rotational constants (GHz): 4.367, 1.137, 0.956